## Computed proton affinities (isolated molecules, 298.15 K, machine-learned potential, ±2 kJ/mol)

### CON1CCC(N(C)C)CC1

ion formed	atom	proton affinity (kJ/mol)
CON1CCC([NH+](C)C)CC1	N	972.6
CO[NH+]1CCC(N(C)C)CC1	N	952.3
C[OH+]N1CCC(N(C)C)CC1	O	814.4

### CON1CCC(NC(C)=O)CC1

ion formed	atom	proton affinity (kJ/mol)
CO[NH+]1CCC(NC(C)=O)CC1	N	951.7